A distorted molecule, calculated positions (Å), relaxed positions (Å), forces (eV/Å, ±0.009) and work on the way back, half of force times distance (eV). Atoms in the order of the SMILES, hydrogens last

CN(C)[C@H]1CC[C@H]([N+](=O)[O-])C1

Positions:
C1 2.160 1.098 -0.915
N2 1.151 0.111 -1.267
C3 0.678 0.369 -2.618
C4 0.052 0.140 -0.314
C5 -1.031 -0.901 -0.590
C6 -1.810 -0.956 0.722
C7 -0.735 -0.781 1.811
N8 -1.234 0.172 2.856
O9 -1.365 1.343 2.531
O10 -1.496 -0.284 3.959
C11 0.505 -0.224 1.103
H12 1.749 2.119 -0.887
H13 2.961 1.071 -1.651
H14 2.589 0.874 0.058
H15 1.528 0.368 -3.298
H16 0.169 1.342 -2.701
H17 -0.009 -0.410 -2.935
H18 -0.417 1.139 -0.293
H19 -1.675 -0.649 -1.431
H20 -0.547 -1.857 -0.802
H21 -2.435 -1.965 0.867
H22 -2.500 -0.115 0.772
H23 -0.536 -1.694 2.360
H24 0.936 0.609 1.652
H25 1.254 -1.014 1.026

Relaxed positions:
C1 2.160 1.098 -0.915
N2 1.151 0.111 -1.267
C3 0.678 0.369 -2.618
C4 0.052 0.140 -0.314
C5 -1.031 -0.901 -0.590
C6 -1.810 -0.956 0.722
C7 -0.735 -0.781 1.811
N8 -1.234 0.172 2.856
O9 -1.365 1.343 2.531
O10 -1.496 -0.284 3.959
C11 0.505 -0.224 1.103
H12 1.749 2.119 -0.887
H13 2.961 1.071 -1.651
H14 2.589 0.874 0.058
H15 1.528 0.368 -3.298
H16 0.169 1.342 -2.701
H17 -0.009 -0.410 -2.935
H18 -0.417 1.139 -0.293
H19 -1.675 -0.649 -1.431
H20 -0.547 -1.857 -0.802
H21 -2.378 -1.873 0.854
H22 -2.500 -0.115 0.772
H23 -0.536 -1.694 2.360
H24 0.936 0.609 1.652
H25 1.254 -1.014 1.026

Forces:
C1 0.011 -0.018 0.028
N2 -0.010 -0.022 0.003
C3 0.045 0.022 0.001
C4 -0.015 0.042 0.016
C5 -0.055 -0.090 -0.025
C6 -1.204 -2.062 0.274
C7 -0.043 -0.071 0.047
N8 -0.024 0.008 0.018
O9 0.002 -0.020 0.003
O10 0.008 0.012 -0.033
C11 0.012 0.004 -0.007
H12 -0.006 0.017 -0.004
H13 0.004 -0.002 -0.011
H14 -0.006 0.003 -0.015
H15 -0.023 0.003 0.012
H16 -0.002 0.002 -0.004
H17 -0.016 -0.021 -0.009
H18 0.009 -0.010 -0.001
H19 0.002 -0.003 0.016
H20 0.002 0.013 -0.005
H21 1.368 2.272 -0.318
H22 -0.059 -0.080 0.015
H23 0.012 -0.001 -0.004
H24 -0.001 -0.003 -0.003
H25 -0.009 0.004 0.004

Work:
C1 0.000
N2 0.000
C3 0.000
C4 0.000
C5 0.000
C6 0.000
C7 0.000
N8 0.000
O9 0.000
O10 0.000
C11 0.000
H12 0.000
H13 0.000
H14 0.000
H15 0.000
H16 0.000
H17 0.000
H18 0.000
H19 0.000
H20 0.000
H21 0.146
H22 0.000
H23 0.000
H24 0.000
H25 0.000

Sum of the work: 0.146 eV. Energy above the relaxed shape: 0.162 eV